Bond dissociation enthalpies (calculated, gas phase, 298.15 K, ±2 kJ/mol)

**O=S(=O)(O)OCC=CCO**

| bond | radicals formed | bond dissociation enthalpy (kJ/mol) |
| --- | --- | --- |
| C-O | [O]S(=O)(=O)O + [CH2]C=CCO | 334 |
| C-O | [CH2]C=CCOS(=O)(=O)O + [OH] | 348 |
| C-H | O=S(=O)(O)OCC=C[CH]O + [H] | 353 |
| C-H | O=S(=O)(O)O[CH]C=CCO + [H] | 356 |
| O-S | O=[S](=O)O + [O]CC=CCO | 375 |
| O-S | O=[S](=O)OCC=CCO + [OH] | 405 |
| C-C | [CH]=CCOS(=O)(=O)O + [CH2]O | 432 |
| C-C | [CH2]OS(=O)(=O)O + [CH]=CCO | 449 |
| C-H | O=S(=O)(O)OCC=[C]CO + [H] | 457 |
| C-H | O=S(=O)(O)OC[C]=CCO + [H] | 457 |
| O-H | [O]CC=CCOS(=O)(=O)O + [H] | 460 |
| O-H | [O]S(=O)(=O)OCC=CCO + [H] | 476 |

**O=[N+]([O-])CC=CCBr**

| bond | radicals formed | bond dissociation enthalpy (kJ/mol) |
| --- | --- | --- |
| C-N | O=[N+][O-] + [CH2]C=CCBr | 186 |
| C-Br | [CH2]C=CC[N+](=O)[O-] + [Br] | 233 |
| C-H | O=[N+]([O-])[CH]C=CCBr + [H] | 356 |
| C-H | O=[N+]([O-])CC=C[CH]Br + [H] | 358 |
| C-C | [CH2][N+](=O)[O-] + [CH]=CCBr | 423 |
| C-C | [CH]=CC[N+](=O)[O-] + [CH2]Br | 424 |
| C-H | O=[N+]([O-])CC=[C]CBr + [H] | 456 |
| C-H | O=[N+]([O-])C[C]=CCBr + [H] | 467 |

**O=[N+]([O-])CC=CCC1CC1**

| bond | radicals formed | bond dissociation enthalpy (kJ/mol) |
| --- | --- | --- |
| C-N | O=[N+][O-] + [CH2]C=CCC1CC1 | 196 |
| C-H | O=[N+]([O-])CC=C[CH]C1CC1 + [H] | 349 |
| C-C | [CH2]C=CC[N+](=O)[O-] + [CH]1CC1 | 353 |
| C-H | O=[N+]([O-])[CH]C=CCC1CC1 + [H] | 353 |
| C-C | [CH]=CC[N+](=O)[O-] + [CH2]C1CC1 | 417 |
| C-C | [CH2][N+](=O)[O-] + [CH]=CCC1CC1 | 425 |
| C-H | O=[N+]([O-])CC=CC[C]1CC1 + [H] | 446 |
| C-H | O=[N+]([O-])CC=[C]CC1CC1 + [H] | 454 |
| C-H | O=[N+]([O-])CC=CCC1[CH]C1 + [H] | 456 |
| C-H | O=[N+]([O-])C[C]=CCC1CC1 + [H] | 466 |

**O=[N+]([O-])CC=CCCO**

| bond | radicals formed | bond dissociation enthalpy (kJ/mol) |
| --- | --- | --- |
| C-N | O=[N+][O-] + [CH2]C=CCCO | 197 |
| C-C | [CH2]C=CC[N+](=O)[O-] + [CH2]O | 308 |
| C-H | O=[N+]([O-])[CH]C=CCCO + [H] | 353 |
| C-H | O=[N+]([O-])CC=C[CH]CO + [H] | 369 |
| C-H | O=[N+]([O-])CC=CC[CH]O + [H] | 396 |
| C-O | [CH2]CC=CC[N+](=O)[O-] + [OH] | 401 |
| C-C | [CH2][N+](=O)[O-] + [CH]=CCCO | 426 |
| C-C | [CH]=CC[N+](=O)[O-] + [CH2]CO | 434 |
| O-H | [O]CCC=CC[N+](=O)[O-] + [H] | 445 |
| C-H | O=[N+]([O-])CC=[C]CCO + [H] | 450 |
| C-H | O=[N+]([O-])C[C]=CCCO + [H] | 460 |